# Geometry of N#C[C@H]1CC[C@H]2CNC[C@@]2(F)[C@H]1C(=O)O, C10H13FN2O2 (computed, gas phase, Å, at the energy minimum)

28
N#C[C@H]1CC[C@H]2CNC[C@@]2(F)[C@H]1C(=O)O C10H13FN2O2
H -3.085 -2.167 -2.152
C -0.779 1.595 -0.074
H -0.961 -1.844 0.512
H 0.239 -2.413 -1.425
C -0.679 0.239 0.624
C 1.664 -1.364 -0.183
N 0.182 2.462 0.631
H -1.810 1.936 -0.007
C 0.554 -0.547 -2.231
H -0.036 1.887 2.691
C -0.841 -1.027 -0.205
C 0.637 1.766 1.837
H 1.631 2.109 2.125
C 1.828 -0.008 0.483
H 1.571 -2.146 0.574
H -0.224 3.359 0.847
C 0.399 -1.403 -1.048
C -2.093 -1.022 -1.055
H 1.925 0.772 -0.275
O -2.292 -2.239 -1.606
H 2.743 0.010 1.076
H 2.528 -1.606 -0.800
H 0.610 -0.385 2.229
C 0.641 0.311 1.389
H -0.520 1.522 -1.130
O -2.823 -0.091 -1.247
N 0.691 0.113 -3.170
F -1.699 0.181 1.590

Rotational constants (GHz): 0.851, 0.602, 0.489